## Calculated reaction enthalpies from bond strengths (gas phase, 298.15 K, bond dissociation enthalpies in kcal/mol, ±0.5 kcal/mol)

N#CCC(F)c1ccc(F)cc1 + chloromethane (CCl) -> methane (C) + N#CCC(F)c1ccc(F)c(Cl)c1: ΔH -2.2 kcal/mol
  broken: H-C in N#CCC(F)c1ccc(F)cc1 115.5, C-Cl in chloromethane (CCl) 83.6
  formed: H-C in methane (C) 104.7, C-Cl in N#CCC(F)c1ccc(F)c(Cl)c1 96.6

C=C(C)C=C(O)CF + hydrogen sulfide (S) -> FCS + C=C(C)C=CO: ΔH 7.0 kcal/mol
  broken: C-C in C=C(C)C=C(O)CF 101.2, S-H in hydrogen sulfide (S) 90.9
  formed: C-S in FCS 75.8, C-H in C=C(C)C=CO 109.3